# Electron affinities of radicals, calculated (gas phase, 298.15 K, from a machine-learned potential, ±0.02 eV)

radical: anion | electron affinity (eV)
- CC(C)(C)CC([NH])c1ccc([N+](=O)[O-])cc1: CC(C)(C)CC([NH-])c1ccc([N+](=O)[O-])cc1 | 1.788
- [O]N=Cc1cc(Br)[nH]n1: [O-]N=Cc1cc(Br)[nH]n1 | 1.903
- CSCC[CH]C(C)=O: CSCC[CH-]C(C)=O | 1.913
- C#CN1CC(C(C)(C)C)[CH]C1=O: C#CN1CC(C(C)(C)C)[CH-]C1=O | 1.969
- [CH2]C(=O)CCCSC: [CH2-]C(=O)CCCSC | 2.044
- ClC1=CC=C[N]1: Clc1ccc[n-]1 | 2.436
- [C]#CN1CC(C(C)(C)C)CC1=O: [C-]#CN1CC(C(C)(C)C)CC1=O | 2.776
- CC(CN(C)C)OC(=O)[CH]C=O: CC(CN(C)C)OC(=O)[CH-]C=O | 2.888
- ON=CC1=N[N]C(Br)=C1: ON=Cc1cc(Br)[n-]n1 | 3.783